Calculated isomers (gas phase, 298.15 K)

**C10H13NO2S (±1 kJ/mol)**

isomer: relative enthalpy (kJ/mol)
C[S@@](=O)[C@@H](C=O)Cc1ccc(N)cc1: 1
C[S@@](=O)[C@H](C=O)Cc1ccc(N)cc1: 0

**C5H9BrO2S (±0.8 kJ/mol)**

CC(=O)C[C@@H](Br)[S@@](C)=O: 3
CC(=O)C[C@@H](Br)[S@](C)=O: 0

**C18H23NO (±1.3 kJ/mol)**

c1cc2cc(NC[C@@H]3CC[C@@H]4CCC[C@@H]4C3)ccc2o1: 3
c1cc2cc(NC[C@@H]3CC[C@@H]4CCC[C@H]4C3)ccc2o1: 7
c1cc2cc(NC[C@@H]3CC[C@H]4CCC[C@H]4C3)ccc2o1: 3
c1cc2cc(NC[C@@H]3CC[C@H]4CCC[C@@H]4C3)ccc2o1: 0

**C13H22N4O2 (±3 kJ/mol)**

CC(C)c1cnc([C@@](C)([C@H]2CCCCN2)[N+](=O)[O-])[nH]1: 114
CCOC(=O)n1cc(CCC[C@@H]2CCCNC2)nn1: 0
CC(C)(C)[C@@H]1COC[C@@](NN)(C(=O)c2c[nH]cn2)C1: 29
CCO/C=C/C[C@@H](C)[C@H]1CN[C@H](Oc2nc[nH]n2)C1: 54
CC(C)(C)[C@@H]1CCC[C@H](C(=O)Oc2nn[nH]n2)CC1: 18
C[C@@H](CCCO)[C@@]1(C=O)CC[C@H]1N(C)c1cnn[nH]1: 158
N#CCO[C@@]12CC[C@@H]3CNCCC[C@]31[C@@H](N)NCO2: 41

**C5H8OS (±0.7 kJ/mol)**

CS/C=C\C=C/O: 0
CS/C=C/C=C/O: 3
CS/C=C\C=C\O: 2
CS/C=C/C=C\O: 5

**C10H15ClFN5O3 (±1.3 kJ/mol)**

NC(=O)O[C@@]1(F)C[C@@H](Cl)C[C@H]1CN[C@@H](O)c1cnn[nH]1: 8
NC(=O)O[C@@]1(F)C[C@@H](Cl)C[C@H]1CN[C@H](O)c1cnn[nH]1: 0
NC(=O)O[C@@]1(F)C[C@H](Cl)C[C@@H]1CN[C@H](O)c1cnn[nH]1: 10
NC(=O)O[C@@]1(F)C[C@H](Cl)C[C@@H]1CN[C@@H](O)c1cnn[nH]1: 5

**C4H7BrO3S (±0.8 kJ/mol)**

CS(=O)(=O)O/C=C\CBr: 0
CS(=O)(=O)O/C=C/CBr: 4

**C12H11F3O2 (±1.1 kJ/mol)**

O=C(O)C[C@@H]1C[C@H]1c1ccc(C(F)(F)F)cc1: 0
O=C(O)C[C@@H]1C[C@@H]1c1ccc(C(F)(F)F)cc1: 0